# Calculated bonds broken and formed (isolated molecules, 298.15 K, bond dissociation enthalpies in kJ/mol, ±2 kJ/mol)

O=Cc1ccccc1C=O + S → O=Cc1ccccc1S + C=O: ΔH 38 kJ/mol
  broken: C-C in O=Cc1ccccc1C=O 399, S-H in S 380
  formed: C-S in O=Cc1ccccc1S 373, C-H in C=O 368

COCCSSCC(F)F + [H][H] → COC + CSSCC(F)F: ΔH -25 kJ/mol
  broken: C-C in COCCSSCC(F)F 342, H-H in [H][H] 435
  formed: C-H in COC 402, C-H in CSSCC(F)F 400

O=C(NC(CO)C(=O)O)c1ccccc1 + N → NC(CO)C(=O)O + NC(=O)c1ccccc1: ΔH 32 kJ/mol
  broken: C-N in O=C(NC(CO)C(=O)O)c1ccccc1 391, N-H in N 449
  formed: C-N in NC(CO)C(=O)O 346, N-H in NC(=O)c1ccccc1 462

N#CC1COC1=O + OO → O=C1OCC1O + N#CO: ΔH -190 kJ/mol
  broken: C-C in N#CC1COC1=O 478, O-O in OO 210
  formed: C-O in O=C1OCC1O 386, C-O in N#CO 492

CC(CCF)S(C)(=O)=O + Cl → FCCl + CC(C)S(C)(=O)=O: ΔH 32 kJ/mol
  broken: C-C in CC(CCF)S(C)(=O)=O 379, Cl-H in Cl 431
  formed: C-Cl in FCCl 355, C-H in CC(C)S(C)(=O)=O 423

CCc1cc2ccccc2[nH]1 + CCl → CC + ClCc1cc2ccccc2[nH]1: ΔH -3 kJ/mol
  broken: C-C in CCc1cc2ccccc2[nH]1 311, C-Cl in CCl 350
  formed: C-C in CC 377, C-Cl in ClCc1cc2ccccc2[nH]1 287